## Conformers (calculated, gas phase, atoms numbered as in the SMILES, hydrogens last, ±0.1 kcal/mol)

### COC(O)(CN)CN

conformer,shape,energy above the lowest (kcal/mol)
1,C1-O2-C3-O4 54°; O2-C3-O4-H12 81°; O2-C3-C5-N6 -56°; C3-C5-N6-H15 176°; O2-C3-C7-N8 -70°; hydrogen bond O4-H···N8 2.06 Å,0.00
2,C1-O2-C3-O4 44°; O2-C3-O4-H12 -135°; O2-C3-C5-N6 156°; C3-C5-N6-H15 -163°; O2-C3-C7-N8 178°; hydrogen bond O4-H···N6 1.95 Å,1.51
3,C1-O2-C3-O4 55°; O2-C3-O4-H12 145°; O2-C3-C5-N6 -58°; C3-C5-N6-H15 174°; O2-C3-C7-N8 -168°; hydrogen bond O4-H···N8 2.11 Å,2.84
4,C1-O2-C3-O4 -43°; O2-C3-O4-H12 148°; O2-C3-C5-N6 -165°; C3-C5-N6-H15 158°; O2-C3-C7-N8 65°; hydrogen bond O4-H···N6 2.05 Å,3.09

### Cc1cc(N(C)C)nc(NN)n1

conformer,shape,energy above the lowest (kcal/mol)
1,C3-C4-N5-C6 11°; N8-C9-N10-N11 165°; C9-N10-N11-H24 -29°,0.00
2,C3-C4-N5-C6 -169°; N8-C9-N10-N11 165°; C9-N10-N11-H24 -29°,0.03
3,C3-C4-N5-C6 -9°; N8-C9-N10-N11 164°; C9-N10-N11-H24 -28°,0.05
4,C3-C4-N5-C6 10°; N8-C9-N10-N11 -17°; C9-N10-N11-H24 -33°,0.27

### CC(=O)c1cc([Si](C)(C)C)on1

conformer,shape,energy above the lowest (kcal/mol)
1,C1-C2-C4-C5 180°; C5-C6-Si7-C8 -1°,0.00
2,C1-C2-C4-C5 -1°; C5-C6-Si7-C8 0°,5.02

### N[C@](O)(CC(F)F)c1ccc(Cl)cc1

conformer,shape,energy above the lowest (kcal/mol)
1,H15-N1-C2-O3 58°; N1-C2-O3-H17 64°; N1-C2-C4-C5 72°; C2-C4-C5-F6 177°; N1-C2-C8-C9 28°,0.00
2,H15-N1-C2-O3 54°; N1-C2-O3-H17 -157°; N1-C2-C4-C5 -171°; C2-C4-C5-F6 -178°; N1-C2-C8-C9 -130°,0.20
3,H15-N1-C2-O3 -53°; N1-C2-O3-H17 -73°; N1-C2-C4-C5 61°; C2-C4-C5-F6 52°; N1-C2-C8-C9 40°,1.30
4,H15-N1-C2-O3 60°; N1-C2-O3-H17 71°; N1-C2-C4-C5 -53°; C2-C4-C5-F6 84°; N1-C2-C8-C9 -161°,1.50
5,H15-N1-C2-O3 171°; N1-C2-O3-H17 52°; N1-C2-C4-C5 -73°; C2-C4-C5-F6 61°; N1-C2-C8-C9 -164°,1.96

### CC(=O)Oc1cc(-c2ccccc2)[nH]n1

conformer,shape,energy above the lowest (kcal/mol)
1,C1-C2-O4-C5 180°; C2-O4-C5-C6 -23°; C6-C7-C8-C9 -152°,0.00
2,C1-C2-O4-C5 -179°; C2-O4-C5-C6 0°; C6-C7-C8-C9 -151°,0.05
3,C1-C2-O4-C5 -179°; C2-O4-C5-C6 13°; C6-C7-C8-C9 29°,0.10
4,C1-C2-O4-C5 6°; C2-O4-C5-C6 -114°; C6-C7-C8-C9 31°,3.33

### CCC[C@H](CN)Cc1ccccc1

conformer,shape,energy above the lowest (kcal/mol)
1,C1-C2-C3-C4 177°; C2-C3-C4-C5 -169°; C3-C4-C5-N6 177°; C4-C5-N6-H24 179°; C3-C4-C7-C8 62°,0.00
2,C1-C2-C3-C4 177°; C2-C3-C4-C5 -165°; C3-C4-C5-N6 -63°; C4-C5-N6-H24 72°; C3-C4-C7-C8 -173°,0.22
3,C1-C2-C3-C4 57°; C2-C3-C4-C5 -173°; C3-C4-C5-N6 -64°; C4-C5-N6-H24 74°; C3-C4-C7-C8 -176°,0.51
4,C1-C2-C3-C4 -180°; C2-C3-C4-C5 -162°; C3-C4-C5-N6 68°; C4-C5-N6-H24 71°; C3-C4-C7-C8 -168°,0.77
5,C1-C2-C3-C4 -57°; C2-C3-C4-C5 -56°; C3-C4-C5-N6 -60°; C4-C5-N6-H24 168°; C3-C4-C7-C8 -177°,0.85